## Vibrations (calculated, gas phase, harmonic)

### CC(=O)O[C@@H]1CCC[C@H]([N+](=O)[O-])O1, C7H11NO5

Frequencies (harmonic, cm-1): 35, 51, 58, 90, 98, 122, 189, 221, 280, 311, 321, 385, 397, 464, 513, 543, 586, 625, 674, 691, 774, 861, 880, 895, 933, 946, 967, 1006, 1027, 1068, 1073, 1115, 1157, 1170, 1174, 1219, 1229, 1262, 1290, 1324, 1344, 1364, 1382, 1386, 1406, 1410, 1423, 1434, 1480, 1485, 1487, 1492, 1506, 1629, 1826, 3036, 3038, 3051, 3061, 3061, 3068, 3104, 3118, 3126, 3144, 3186
Zero-point energy: 503 kJ/mol
Entropy at 298.15 K (vibrations below 60 cm^-1 counted as 60): 470.6 J/(mol K)
Rotational constants (GHz): 1.276, 0.512, 0.411

### CC(=O)NC/C=C/c1cccc(C(F)(F)F)c1, C12H12F3NO

Frequencies (harmonic, cm-1): 7, 13, 25, 39, 50, 77, 94, 132, 143, 193, 233, 267, 292, 328, 342, 370, 403, 426, 448, 458, 498, 541, 588, 613, 628, 640, 668, 675, 710, 768, 811, 830, 863, 908, 926, 938, 988, 999, 1005, 1015, 1026, 1059, 1091, 1096, 1120, 1141, 1178, 1193, 1210, 1225, 1258, 1285, 1320, 1323, 1350, 1353, 1368, 1393, 1407, 1470, 1474, 1480, 1494, 1531, 1547, 1640, 1659, 1708, 1746, 3058, 3064, 3118, 3135, 3144, 3148, 3168, 3191, 3193, 3204, 3216, 3656
Zero-point energy: 583 kJ/mol
Entropy at 298.15 K (vibrations below 60 cm^-1 counted as 60): 552.7 J/(mol K)
Rotational constants (GHz): 1.224, 0.145, 0.139

### CC(=O)NC/C=C\c1cccc(C(F)(F)F)c1, C12H12F3NO

Frequencies (harmonic, cm-1): 6, 23, 36, 51, 66, 83, 111, 131, 146, 203, 241, 292, 330, 338, 348, 390, 400, 416, 449, 475, 503, 553, 586, 610, 626, 642, 666, 709, 727, 750, 769, 830, 863, 878, 926, 966, 983, 1003, 1010, 1015, 1035, 1060, 1084, 1097, 1118, 1125, 1174, 1194, 1206, 1216, 1250, 1283, 1310, 1330, 1355, 1361, 1372, 1407, 1437, 1475, 1480, 1484, 1496, 1530, 1561, 1638, 1658, 1703, 1742, 3055, 3058, 3135, 3143, 3149, 3150, 3161, 3187, 3192, 3200, 3216, 3663
Zero-point energy: 584 kJ/mol
Entropy at 298.15 K (vibrations below 60 cm^-1 counted as 60): 545.1 J/(mol K)
Rotational constants (GHz): 1.321, 0.177, 0.165

### O=C(Nc1nnns1)Nc1nnccc1CCO, C8H9N7O2S

Frequencies (harmonic, cm-1): 27, 44, 55, 75, 105, 110, 129, 136, 177, 197, 227, 248, 311, 324, 358, 368, 417, 429, 492, 558, 567, 588, 621, 634, 665, 673, 689, 719, 756, 768, 788, 813, 820, 868, 882, 900, 943, 980, 982, 1028, 1064, 1087, 1108, 1110, 1144, 1198, 1206, 1251, 1253, 1261, 1284, 1301, 1337, 1345, 1381, 1428, 1442, 1455, 1488, 1491, 1530, 1535, 1586, 1617, 1642, 1759, 3024, 3048, 3074, 3104, 3184, 3209, 3375, 3543, 3865
Zero-point energy: 510 kJ/mol
Entropy at 298.15 K (vibrations below 60 cm^-1 counted as 60): 535.6 J/(mol K)
Rotational constants (GHz): 0.792, 0.203, 0.165

### CC(C)(C)N1CC(O)C1, C7H15NO

Frequencies (harmonic, cm-1): 58, 90, 201, 224, 264, 265, 291, 294, 330, 344, 364, 408, 467, 484, 503, 574, 745, 824, 895, 927, 942, 957, 975, 1016, 1037, 1042, 1088, 1092, 1119, 1124, 1173, 1199, 1258, 1264, 1280, 1282, 1304, 1315, 1345, 1398, 1401, 1423, 1442, 1482, 1490, 1493, 1500, 1506, 1514, 1522, 1530, 2964, 2972, 3032, 3033, 3038, 3095, 3096, 3107, 3108, 3114, 3114, 3121, 3125, 3133, 3829
Zero-point energy: 568 kJ/mol
Entropy at 298.15 K (vibrations below 60 cm^-1 counted as 60): 405.9 J/(mol K)
Rotational constants (GHz): 3.145, 0.993, 0.948